Tautomeric equilibria, calculated (gas phase, 298.15 K, from a machine-learned potential, ±0.4 kcal/mol)

tautomer A: tautomer B, ΔH (A to B) (kcal/mol), ΔG (A to B) (kcal/mol)
- C=C(O)OC=CCBr: CC(=O)OC=CCBr, -25.7, -26.2
- C=C(O)OC=CCC#N: CC(=O)OC=CCC#N, -25.8, -26.4
- C=C(O)OC=CCCN: CC(=O)OC=CCCN, -26.6, -26.7